Calculated electron affinities of radicals (isolated molecules, 298.15 K, from a machine-learned potential, ±2 kJ/mol)

radical: anion | electron affinity (kJ/mol)
CS(=O)(=O)C1CO[C](C(=O)O)C1: CS(=O)(=O)C1CO[C-](C(=O)O)C1 | 184
CS(=O)(=O)[C]1COC(C(=O)O)C1: CS(=O)(=O)[C-]1COC(C(=O)O)C1 | 257
[CH2]S(=O)(=O)C1COC(C(=O)O)C1: [CH2-]S(=O)(=O)C1COC(C(=O)O)C1 | 290
CS(=O)(=O)C1COC(C([O])=O)C1: CS(=O)(=O)C1COC(C(=O)[O-])C1 | 411